## Torsional profiles of C[Si](C)(C)[C@@H]1CC[C@@H](CCl)C1=O (calculated, isolated molecules, the rest relaxed at each angle, atoms numbered as in the SMILES, hydrogens last, ±0.004 eV)

C1-Si2-C5-C6 angle (degrees): energy (eV)
- -165: 0.001
- -150: 0.028
- -135: 0.072
- -120: 0.106
- -105: 0.112
- -90: 0.091
- -75: 0.050
- -60: 0.011
- -45: 0.000
- -30: 0.030
- -15: 0.074
- 0: 0.108
- 15: 0.111
- 30: 0.086
- 45: 0.046
- 60: 0.008
- 75: 0.001
- 90: 0.030
- 105: 0.075
- 120: 0.109
- 135: 0.113
- 150: 0.088
- 165: 0.049
- 180: 0.009